Relaxed molecules, computed positions (Å). Atoms in no particular order

H1: at (2.05, 0.71, 0.80)
C2: at (0.61, -1.51, 0.95)
H3: at (1.47, 1.54, 2.34)
C4: at (-0.38, 0.84, -2.76)
C5: at (0.33, -0.26, 1.71)
O6: at (1.49, -1.60, 0.12)
H7: at (-0.09, 0.89, -3.79)
O8: at (-1.61, 0.54, -0.92)
H9: at (-0.15, -3.37, 0.68)
C10: at (-0.14, 0.97, 0.92)
N11: at (-0.20, -2.56, 1.28)
C12: at (-1.61, 0.52, -2.28)
C13: at (-0.35, 0.89, -0.52)
H14: at (-2.54, 0.27, -2.75)
H15: at (1.48, 1.34, -1.59)
H16: at (-1.06, -2.39, 1.76)
C17: at (0.44, 1.08, -1.61)
H18: at (-0.86, 1.58, 1.45)
H19: at (-0.13, -0.38, 2.69)
C20: at (1.24, 0.91, 1.49)

Bonds of each atom but hydrogen, with their lengths:
C2: C5 1.49, O6 1.21, N11 1.37
C4: H7 1.07, C12 1.36, C17 1.43
C5: C2 1.49, C10 1.54, H19 1.09, C20 1.50
O6: C2 1.21
O8: C12 1.36, C13 1.37
C10: C5 1.54, C13 1.46, H18 1.08, C20 1.49
N11: C2 1.37, H9 1.01, H16 1.00
C12: C4 1.36, O8 1.36, H14 1.07
C13: O8 1.37, C10 1.46, C17 1.36
C17: C4 1.43, C13 1.36, H15 1.07
C20: H1 1.08, H3 1.08, C5 1.50, C10 1.49

Double bond: C2=O6
Aromatic bonds: C4:C12, C4:C17, O8:C12, O8:C13, C13:C17

SMILES: NC(=O)[C@H]1C[C@H]1c1ccco1

Atoms in the order of the SMILES: N11, C2, O6, C5, C20, C10, C13, C17, C4, C12, O8

---

O1: at (-0.59, 0.17, -2.39)
H2: at (0.88, 2.17, -2.93)
H3: at (0.30, 0.61, 1.46)
H4: at (2.36, 3.64, -0.66)
H5: at (1.10, 4.35, -1.65)
C6: at (-0.29, 0.39, -1.23)
C7: at (-0.99, -2.50, 1.84)
H8: at (-1.88, -4.16, 2.61)
H9: at (-1.18, -3.15, 3.76)
N10: at (-1.17, -3.48, 2.81)
C11: at (-1.37, -2.74, 0.51)
C12: at (1.90, 3.61, -1.64)
O13: at (0.00, 2.41, 0.02)
C14: at (-0.38, -1.28, 2.17)
C15: at (0.35, 1.76, -0.94)
H16: at (-0.08, -1.09, 3.19)
C17: at (-0.15, -0.33, 1.19)
H18: at (-1.84, -3.68, 0.26)
H19: at (-1.43, -1.96, -1.48)
H20: at (2.15, 1.48, -1.98)
H21: at (2.64, 3.90, -2.39)
C22: at (-0.53, -0.56, -0.14)
C23: at (1.36, 2.23, -1.95)
C24: at (-1.14, -1.78, -0.46)

Bonds of each atom but hydrogen, with their lengths:
O1: C6 1.22
C6: O1 1.22, C15 1.54, C22 1.47
C7: N10 1.39, C11 1.40, C14 1.40
N10: C7 1.39, H8 1.00, H9 1.01
C11: C7 1.40, H18 1.08, C24 1.38
C12: H4 1.08, H5 1.09, H21 1.09, C23 1.51
O13: C15 1.21
C14: C7 1.40, H16 1.08, C17 1.38
C15: C6 1.54, O13 1.21, C23 1.50
C17: H3 1.08, C14 1.38, C22 1.40
C22: C6 1.47, C17 1.40, C24 1.40
C23: H2 1.09, C12 1.51, C15 1.50, H20 1.09
C24: C11 1.38, H19 1.08, C22 1.40

Double bonds: O1=C6, O13=C15
Aromatic bonds: C7:C11, C7:C14, C11:C24, C14:C17, C17:C22, C22:C24

SMILES: CCC(=O)C(=O)c1ccc(N)cc1

Atoms in the order of the SMILES: C12, C23, C15, O13, C6, O1, C22, C24, C11, C7, N10, C14, C17

---

H1: at (1.08, 2.30, 0.43)
H2: at (0.25, -1.79, 2.11)
H3: at (1.05, 0.08, 3.17)
C4: at (1.09, 2.77, 1.40)
H5: at (-0.74, 1.07, -3.88)
C6: at (-0.21, -1.87, 0.04)
H7: at (-0.64, 0.56, 2.99)
S8: at (-0.29, 0.43, -1.57)
C9: at (-0.42, -1.26, -1.26)
F10: at (0.76, 2.60, 3.69)
O11: at (0.33, 0.09, 1.23)
C12: at (0.76, 2.06, 2.46)
C13: at (-0.70, 0.22, -3.22)
H14: at (1.37, 3.81, 1.50)
C15: at (0.12, -1.26, 1.18)
H16: at (-0.33, -2.95, 0.09)
C17: at (-0.93, -1.09, -3.53)
C18: at (0.35, 0.63, 2.53)
H19: at (-0.91, -3.01, -2.43)
H20: at (-1.20, -1.43, -4.51)
C21: at (-0.77, -1.94, -2.40)

Bonds of each atom but hydrogen, with their lengths:
C4: H1 1.08, C12 1.32, H14 1.08
C6: C9 1.45, C15 1.33, H16 1.09
S8: C9 1.72, C13 1.71
C9: C6 1.45, S8 1.72, C21 1.37
F10: C12 1.34
O11: C15 1.37, C18 1.41
C12: C4 1.32, F10 1.34, C18 1.49
C13: H5 1.08, S8 1.71, C17 1.37
C15: H2 1.08, C6 1.33, O11 1.37
C17: C13 1.37, H20 1.07, C21 1.42
C18: H3 1.10, H7 1.09, O11 1.41, C12 1.49
C21: C9 1.37, C17 1.42, H19 1.08

Double bonds: C4=C12, C6=C15
Aromatic bonds: S8:C9, S8:C13, C9:C21, C13:C17, C17:C21

SMILES: C=C(F)CO/C=C\c1cccs1

Atoms in the order of the SMILES: C4, C12, F10, C18, O11, C15, C6, C9, C21, C17, C13, S8